# Vibrations of CO[C@@H](C=O)N(c1nnon1)[C@]1(C)CNC[C@H](C)C1, C11H19N5O3, computed (gas phase, harmonic)

Vibrational wavenumbers, cm⁻¹: 43, 69, 76, 83, 104, 123, 136, 162, 174, 199, 217, 238, 240, 246, 260, 286, 319, 327, 342, 376, 387, 419, 433, 442, 473, 496, 519, 541, 592, 633, 672, 703, 760, 772, 795, 831, 882, 888, 915, 923, 936, 945, 962, 975, 999, 1027, 1040, 1049, 1068, 1081, 1086, 1115, 1148, 1169, 1176, 1182, 1186, 1197, 1212, 1230, 1242, 1271, 1303, 1328, 1331, 1337, 1346, 1360, 1386, 1387, 1405, 1415, 1416, 1430, 1443, 1473, 1480, 1488, 1496, 1497, 1500, 1503, 1509, 1510, 1516, 1517, 1520, 1618, 1746, 2992, 2997, 3009, 3017, 3020, 3031, 3040, 3044, 3053, 3056, 3083, 3105, 3108, 3111, 3114, 3139, 3150, 3157, 3566
Zero-point energy: 834 kJ/mol
Entropy at 298.15 K (vibrations below 60 cm^-1 counted as 60): 564.3 J/(mol K)
Rotational constants (GHz): 0.528, 0.353, 0.284